Calculated reaction thermochemistry (isolated molecules, 298.15 K, from a machine-learned potential, ±4 kJ/mol)

{"reaction": "CN(C)C1CSCC1SCn1ccc(S(C)(=O)=O)n1 + ClCl -> CN(C)C1CSCC1SC(Cl)n1ccc(S(C)(=O)=O)n1 + Cl", "type": "chlorination of a saturated carbon", "delta_h_kj_per_mol": -101.9}
{"reaction": "FCc1ccc(C(F)(F)F)cc1 + ClCl -> FC(Cl)c1ccc(C(F)(F)F)cc1 + Cl", "type": "chlorination of a saturated carbon", "delta_h_kj_per_mol": -124.9}